Calculated conformers (isolated molecules, atoms numbered as in the SMILES, hydrogens last, ±0.1 kcal/mol):

C1CC[C@H]2C[C@@H]3CCC[C@@H]3C[C@H]2C1

conformer,shape,ΔE (kcal/mol)
1,C5 on C4 axial; C11 on C12 equatorial; C3 on C4 equatorial; C7 on C6 axial; C9 on C10 equatorial; C13 on C12 axial,0.00
2,differs in other angles,4.36
3,differs in other angles,5.46
4,differs in other angles,5.89

NC(=O)[C@@H](F)C[N+](=O)[O-]

conformer,shape,ΔE (kcal/mol)
1,H10-N1-C2-O3 -1°; N1-C2-C4-F5 7°; C2-C4-C6-N7 170°; C4-C6-N7-O8 141°,0.00
2,H10-N1-C2-O3 11°; N1-C2-C4-F5 10°; C2-C4-C6-N7 -67°; C4-C6-N7-O8 -157°,0.13

CC(C)(C)c1cccc(Cc2cccs2)c1

conformer,shape,ΔE (kcal/mol)
1,C1-C2-C5-C6 121°; C8-C9-C10-C11 130°; C9-C10-C11-C12 110°,0.00
2,C1-C2-C5-C6 58°; C8-C9-C10-C11 119°; C9-C10-C11-C12 125°,0.04
3,C1-C2-C5-C6 2°; C8-C9-C10-C11 96°; C9-C10-C11-C12 -10°,0.11
4,C1-C2-C5-C6 0°; C8-C9-C10-C11 102°; C9-C10-C11-C12 -9°,0.13
5,C1-C2-C5-C6 0°; C8-C9-C10-C11 58°; C9-C10-C11-C12 -123°,0.18

O=C(/C=C\[C@@H](O)Cl)c1ccc([N+](=O)[O-])cc1

conformer,shape,ΔE (kcal/mol)
1,O1-C2-C3-C4 -13°; C3-C4-C5-O6 -21°; C4-C5-O6-H20 46°; O1-C2-C8-C9 158°; C10-C11-N12-O13 -2°; hydrogen bond O6-H···O1 1.71 Å,0.00
2,O1-C2-C3-C4 20°; C3-C4-C5-O6 -47°; C4-C5-O6-H20 49°; O1-C2-C8-C9 20°; C10-C11-N12-O13 180°; hydrogen bond O6-H···O1 1.72 Å,0.03
3,O1-C2-C3-C4 19°; C3-C4-C5-O6 141°; C4-C5-O6-H20 -178°; O1-C2-C8-C9 19°; C10-C11-N12-O13 -179°,1.36
4,O1-C2-C3-C4 -16°; C3-C4-C5-O6 143°; C4-C5-O6-H20 -175°; O1-C2-C8-C9 159°; C10-C11-N12-O13 178°,1.68
5,O1-C2-C3-C4 -24°; C3-C4-C5-O6 83°; C4-C5-O6-H20 -76°; O1-C2-C8-C9 -15°; C10-C11-N12-O13 178°; hydrogen bond O6-H···O1 2.08 Å,2.27